Calculated conformers (gas phase, atoms numbered as in the SMILES, hydrogens last, from a machine-learned potential, ±0.1 kcal/mol):

CC(=O)c1cn(C#N)c(S(=O)(=O)CBr)n1

| conformer | shape | ΔE (kcal/mol) |
| --- | --- | --- |
| 1 | C1-C2-C4-C5 180°; N6-C9-S10-O11 5°; C9-S10-C13-Br14 57° | 0.00 |
| 2 | C1-C2-C4-C5 -179°; N6-C9-S10-O11 -176°; C9-S10-C13-Br14 55° | 1.38 |
| 3 | C1-C2-C4-C5 180°; N6-C9-S10-O11 65°; C9-S10-C13-Br14 -180° | 2.62 |
| 4 | C1-C2-C4-C5 3°; N6-C9-S10-O11 -130°; C9-S10-C13-Br14 -59° | 3.50 |

C=CC(=C)/C=C/CC(=O)O

| conformer | shape | ΔE (kcal/mol) |
| --- | --- | --- |
| 1 | C1-C2-C3-C4 -174°; C2-C3-C5-C6 -139°; C5-C6-C7-C8 125°; C6-C7-C8-O9 10°; C7-C8-O10-H20 -179° | 0.00 |
| 2 | C1-C2-C3-C4 -43°; C2-C3-C5-C6 -8°; C5-C6-C7-C8 -131°; C6-C7-C8-O9 -13°; C7-C8-O10-H20 178° | 0.03 |
| 3 | C1-C2-C3-C4 -173°; C2-C3-C5-C6 -137°; C5-C6-C7-C8 -129°; C6-C7-C8-O9 -12°; C7-C8-O10-H20 178° | 0.20 |
| 4 | C1-C2-C3-C4 159°; C2-C3-C5-C6 -27°; C5-C6-C7-C8 -125°; C6-C7-C8-O9 -6°; C7-C8-O10-H20 179° | 0.35 |
| 5 | C1-C2-C3-C4 -44°; C2-C3-C5-C6 -8°; C5-C6-C7-C8 -117°; C6-C7-C8-O9 123°; C7-C8-O10-H20 180° | 0.43 |